# Calculated geometry (isolated molecules, Å, at the energy minimum)

21
C9H10ClN
C 0.0837 1.0950 0.7876
H 1.6467 0.9003 -1.4219
H 1.5952 0.8330 2.3786
H -2.2969 -0.0569 -0.0399
C 1.1953 -1.1366 1.5396
C -1.7817 -0.5767 -2.0561
C -1.5239 -0.0474 -0.7955
C -0.2743 0.5032 -0.5305
C 0.3022 -0.0560 -2.7931
C 0.6553 0.4955 -1.5699
C -0.5886 0.6467 2.0533
N -0.8950 -0.5925 -3.0517
H -0.8130 1.3840 2.8082
H -2.7510 -1.0054 -2.2764
C 0.8528 0.2910 1.8101
H 1.0155 -0.0744 -3.6067
Cl 2.7686 -1.2673 0.6888
H 0.3602 2.1400 0.7408
H -1.3076 -0.1566 1.9756
H 1.3007 -1.7060 2.4584
H 0.4557 -1.6127 0.9009

Structure: ClC[C@@H]1C[C@@H]1c1ccncc1

19
C9H9Cl
Cl 1.0432 3.4722 2.6406
H 0.9179 -1.1199 1.1382
H -1.1617 -0.5286 -1.9927
H 0.3694 -2.4129 -2.4775
H 1.2823 -2.0811 -0.9365
C 0.3385 -2.0533 -1.4607
C -0.1759 2.5135 0.4287
C 0.5815 2.2084 1.5491
H 1.5672 0.6818 2.6827
H -1.7350 -2.7864 -1.1434
C -0.5729 -0.8895 -1.1610
C 0.6034 -0.1062 0.9272
C -0.9124 -2.2743 -0.6689
H -0.4740 3.5342 0.2408
C 0.9759 0.9021 1.8063
C -0.5403 1.4916 -0.4406
H -1.1313 1.7281 -1.3155
H -0.8151 -2.4495 0.3923
C -0.1608 0.1697 -0.2092

Structure: Clc1ccc(C2CC2)cc1

19
C9H8BrCl
C 2.5984 -0.0083 0.8936
H 0.4005 -2.1445 -0.5162
C 0.8254 -1.2107 -0.1729
C 0.1037 -0.0270 -0.3380
C 0.6580 1.1637 0.1211
C 1.9050 1.1821 0.7381
Br -2.3230 -1.2110 1.4904
H -2.9864 1.2648 -1.3653
C 2.0696 -1.2106 0.4408
H 2.6241 -2.1273 0.5753
H -1.1819 -0.3281 -2.0640
C -2.3411 0.8538 -0.6034
Cl 4.1484 0.0011 1.6658
H 2.3346 2.1062 1.0951
H 0.1154 2.0907 -0.0031
C -2.4415 -0.6075 -0.3139
H -3.1320 -1.2150 -0.8749
C -1.2220 -0.0694 -1.0126
H -2.1553 1.4972 0.2440

Structure: Clc1ccc([C@@H]2C[C@@H]2Br)cc1

19
C9H8BrCl
Br 3.4690 0.3220 -2.3118
C 1.0448 0.8617 -0.7278
C -1.6406 -1.0092 2.0192
H 1.4944 -1.3176 0.8076
C 0.0991 0.1997 0.2153
C 0.4986 -0.9180 0.9477
H 1.0123 2.0447 -2.6128
H -3.0620 0.4867 1.4472
H 1.7071 1.5969 -0.2884
C -0.3637 -1.5277 1.8502
H 1.3425 -0.9641 -1.9574
Cl -2.7245 -1.7645 3.1382
C 1.6362 0.0674 -1.8460
C 0.6427 1.1392 -2.1573
C -1.1885 0.6984 0.4024
H -1.5122 1.5622 -0.1631
C -2.0638 0.1012 1.3022
H -0.0552 -2.3946 2.4156
H -0.3362 0.8157 -2.4808

Structure: Clc1ccc([C@@H]2C[C@H]2Br)cc1

29
C13H15Cl
H -0.3421 0.2949 3.5246
H -1.6130 -3.4544 -1.9987
H 2.0525 1.7755 -0.1068
H 2.1365 -1.2839 -0.4968
Cl -4.2658 -2.4583 -1.8516
C 1.5581 0.8111 -0.1184
H 0.3269 -0.4932 1.0354
C -2.7365 -1.6506 -1.7465
C -1.5659 -2.3863 -1.8474
C -0.1901 1.5039 1.7092
H 1.9889 -0.3777 2.8836
H 3.2003 -0.0774 -1.3506
H 2.3468 1.3068 2.4534
H -1.2412 1.3845 1.4548
C -1.4724 0.3637 -1.4721
C -0.2754 -0.3515 -1.5624
C 1.5680 0.5438 2.4868
H -1.4388 1.4344 -1.3189
H 0.3708 1.8798 3.8740
C 1.0230 0.3725 -1.4649
H 0.1245 2.5207 1.4691
C -0.3425 -1.7291 -1.7565
H -3.6248 0.2825 -1.4890
C 2.2467 -0.2824 -0.8887
H 0.5719 -2.2994 -1.8436
C 0.8166 0.4780 1.1360
C 0.2750 1.0979 3.1245
H 1.2037 1.0679 -2.2749
C -2.7019 -0.2737 -1.5634

Structure: Clc1ccc([C@@H]2C[C@@H]2C2CCC2)cc1

29
C13H15Cl
H 0.8343 -0.4417 1.2871
H 0.5490 -2.5022 -0.0508
C 2.1194 3.2715 0.2992
C 1.7140 3.0863 -2.0719
H -1.4259 -2.5961 -1.5269
C -0.8818 -2.9755 1.5086
C 0.8347 2.0375 -1.8275
H 1.9051 3.4270 -3.0787
C -0.3596 0.4639 -0.3127
H -0.1640 -3.5513 2.0890
H -2.1957 0.0183 0.8604
H 1.0659 1.9008 1.5440
H -2.7188 -4.0283 0.6999
H 2.6233 3.7582 1.1212
H -2.4079 -1.7709 -0.3021
C -1.5722 -2.4533 -0.4585
H -1.5230 -2.4095 2.1854
H 0.3386 1.5591 -2.6619
H -1.0242 1.1289 1.6997
Cl 3.4460 5.0082 -1.2901
C 1.2377 2.2231 0.5254
H -0.8566 0.1180 -1.2104
C -1.1756 0.3613 0.9548
C 0.5797 1.5884 -0.5314
C 2.3499 3.6975 -1.0020
C -0.3431 -2.0518 0.3910
C -1.7149 -3.7062 0.4347
H -1.1682 -4.5504 0.0177
C -0.0660 -0.6109 0.7069

Structure: Clc1ccc([C@@H]2C[C@H]2C2CCC2)cc1